Tautomeric equilibria, calculated (gas phase, 298.15 K, machine-learned potential, ±1.5 kJ/mol)

tautomer A: tautomer B | ΔH (A to B) (kJ/mol) | ΔG (A to B) (kJ/mol)
C=C(O)C1C=CC=N1: CC(=O)c1ccc[nH]1 | -145 | -148
CC(=O)C1C=CC=N1: CC(=O)c1ccc[nH]1 | -94 | -95
CC(=O)C1=CCC=N1: CC(=O)c1ccc[nH]1 | -86 | -86
CC(O)=C1C=CC=N1: CC(=O)c1ccc[nH]1 | -65 | -69
CCC1=CCC(=O)N1: CCc1ccc(O)[nH]1 | 44 | 42
CCC1=CCC(O)=N1: CCc1ccc(O)[nH]1 | -4 | -7
CSC1=NC(O)=CC1: CSc1ccc(O)[nH]1 | -3 | -6
CSC1=CCC(=O)N1: CSc1ccc(O)[nH]1 | 45 | 44
CSC1=NC(=O)CC1: CSc1ccc(O)[nH]1 | 59 | 59
CSC1=CCC(O)=N1: CSc1ccc(O)[nH]1 | -4 | -6